Enthalpies of homolysis, computed (gas phase, 298.15 K, machine-learned potential, ±0.6 kcal/mol)

CN(C)CC=Cc1cccc(F)c1:

| bond | radicals formed | enthalpy of homolysis (kcal/mol) |
| --- | --- | --- |
| C-F | CN(C)CC=Cc1c[c]ccc1 + [F] (fluorine atom) | 126.4 |
| C-C | [CH]=CCN(C)C + Fc1c[c]ccc1 | 117.2 |
| C-H | CN(C)CC=Cc1cc[c]c(F)c1 + [H] (hydrogen atom) | 115.6 |
| C-H | CN(C)CC=Cc1[c]c(F)ccc1 + [H] (hydrogen atom) | 115.2 |
| C-H | CN(C)CC=Cc1[c]ccc(F)c1 + [H] (hydrogen atom) | 113.1 |
| C-H | CN(C)CC=Cc1c[c]cc(F)c1 + [H] (hydrogen atom) | 112.9 |
| C-H | CN(C)C[C]=Cc1cccc(F)c1 + [H] (hydrogen atom) | 109.2 |
| C-H | CN(C)CC=[C]c1cccc(F)c1 + [H] (hydrogen atom) | 104.2 |
| C-C | [CH2]N(C)C + [CH]=Cc1cccc(F)c1 | 93.3 |
| C-H | [CH2]N(C)CC=Cc1cccc(F)c1 + [H] (hydrogen atom) | 92.7 |
| C-N | [CH3] (methyl radical) + C[N]CC=Cc1cccc(F)c1 | 79.1 |
| C-H | CN(C)[CH]C=Cc1cccc(F)c1 + [H] (hydrogen atom) | 77.0 |
| C-N | C[N]C + [CH2]C=Cc1cccc(F)c1 | 60.7 |

CN(C)CC=Cc1cccc(O)c1:

| bond | radicals formed | enthalpy of homolysis (kcal/mol) |
| --- | --- | --- |
| C-C | [CH]=CCN(C)C + Oc1c[c]ccc1 | 117.1 |
| C-H | CN(C)CC=Cc1[c]ccc(O)c1 + [H] (hydrogen atom) | 113.9 |
| C-H | CN(C)CC=Cc1cc[c]c(O)c1 + [H] (hydrogen atom) | 113.6 |
| C-H | CN(C)CC=Cc1[c]c(O)ccc1 + [H] (hydrogen atom) | 112.9 |
| C-H | CN(C)CC=Cc1c[c]cc(O)c1 + [H] (hydrogen atom) | 112.7 |
| C-O | CN(C)CC=Cc1c[c]ccc1 + [OH] (hydroxyl radical) | 111.4 |
| C-H | CN(C)C[C]=Cc1cccc(O)c1 + [H] (hydrogen atom) | 109.0 |
| C-H | CN(C)CC=[C]c1cccc(O)c1 + [H] (hydrogen atom) | 104.9 |
| C-C | [CH2]N(C)C + [CH]=Cc1cccc(O)c1 | 93.1 |
| C-H | [CH2]N(C)CC=Cc1cccc(O)c1 + [H] (hydrogen atom) | 92.7 |
| O-H | CN(C)CC=Cc1cccc([O])c1 + [H] (hydrogen atom) | 87.9 |
| C-N | [CH3] (methyl radical) + C[N]CC=Cc1cccc(O)c1 | 79.5 |
| C-H | CN(C)[CH]C=Cc1cccc(O)c1 + [H] (hydrogen atom) | 74.3 |
| C-N | C[N]C + [CH2]C=Cc1cccc(O)c1 | 60.9 |

CN(C)c1cccc(C=CCC(C)(C)C)c1:

| bond | radicals formed | enthalpy of homolysis (kcal/mol) |
| --- | --- | --- |
| C-C | CN(C)c1c[c]ccc1 + [CH]=CCC(C)(C)C | 116.5 |
| C-H | CN(C)c1cc[c]c(C=CCC(C)(C)C)c1 + [H] (hydrogen atom) | 113.0 |
| C-H | CN(C)c1c[c]cc(C=CCC(C)(C)C)c1 + [H] (hydrogen atom) | 112.1 |
| C-H | CN(C)c1[c]ccc(C=CCC(C)(C)C)c1 + [H] (hydrogen atom) | 111.4 |
| C-H | CN(C)c1[c]c(C=CCC(C)(C)C)ccc1 + [H] (hydrogen atom) | 110.6 |
| C-H | CN(C)c1cccc(C=[C]CC(C)(C)C)c1 + [H] (hydrogen atom) | 107.0 |
| C-H | CN(C)c1cccc([C]=CCC(C)(C)C)c1 + [H] (hydrogen atom) | 103.9 |
| C-H | [CH2]C(C)(C)CC=Cc1cccc(N(C)C)c1 + [H] (hydrogen atom) | 102.4 |
| C-C | [CH]=Cc1cccc(N(C)C)c1 + [CH2]C(C)(C)C | 101.5 |
| C-N | C[N]C + CC(C)(C)CC=Cc1c[c]ccc1 | 94.2 |
| C-H | [CH2]N(C)c1cccc(C=CCC(C)(C)C)c1 + [H] (hydrogen atom) | 90.0 |
| C-C | C[C](C)CC=Cc1cccc(N(C)C)c1 + [CH3] (methyl radical) | 87.6 |
| C-H | CN(C)c1cccc(C=C[CH]C(C)(C)C)c1 + [H] (hydrogen atom) | 81.1 |
| C-N | [CH3] (methyl radical) + C[N]c1cccc(C=CCC(C)(C)C)c1 | 69.6 |
| C-C | [CH2]C=Cc1cccc(N(C)C)c1 + C[C](C)C (tert-butyl radical) | 68.2 |

CN(C)c1cccc(C=CCC(N)=O)c1:

| bond | radicals formed | enthalpy of homolysis (kcal/mol) |
| --- | --- | --- |
| C-C | CN(C)c1c[c]ccc1 + [CH]=CCC(N)=O | 117.4 |
| C-H | CN(C)c1cc[c]c(C=CCC(N)=O)c1 + [H] (hydrogen atom) | 114.1 |
| N-H | CN(C)c1cccc(C=CCC([NH])=O)c1 + [H] (hydrogen atom) | 113.2 |
| C-H | CN(C)c1c[c]cc(C=CCC(N)=O)c1 + [H] (hydrogen atom) | 112.4 |
| C-H | CN(C)c1[c]ccc(C=CCC(N)=O)c1 + [H] (hydrogen atom) | 111.5 |
| C-H | CN(C)c1[c]c(C=CCC(N)=O)ccc1 + [H] (hydrogen atom) | 109.6 |
| C-H | CN(C)c1cccc(C=[C]CC(N)=O)c1 + [H] (hydrogen atom) | 107.6 |
| C-H | CN(C)c1cccc([C]=CCC(N)=O)c1 + [H] (hydrogen atom) | 104.7 |
| C-N | CN(C)c1cccc(C=CC[C]=O)c1 + [NH2] (amino radical) | 99.2 |
| C-C | [CH]=Cc1cccc(N(C)C)c1 + [CH2]C(N)=O | 98.3 |
| C-N | C[N]C + NC(=O)CC=Cc1c[c]ccc1 | 94.8 |
| C-H | [CH2]N(C)c1cccc(C=CCC(N)=O)c1 + [H] (hydrogen atom) | 90.4 |
| C-H | CN(C)c1cccc(C=C[CH]C(N)=O)c1 + [H] (hydrogen atom) | 78.1 |
| C-N | [CH3] (methyl radical) + C[N]c1cccc(C=CCC(N)=O)c1 | 70.3 |
| C-C | [CH2]C=Cc1cccc(N(C)C)c1 + N[C]=O | 69.1 |